Calculated conformers of CC(=O)O[C@H]1C[C@@H](S)C(=O)O1 (isolated molecules, atoms numbered as in the SMILES, hydrogens last, ±0.1 kcal/mol):

{"conformer": "1", "shape": "C1-C2-O4-C5 175°; C2-O4-C5-C6 163°; C6-C7-S8-H19 171°", "delta_e_kcal_per_mol": 0.00}
{"conformer": "2", "shape": "C1-C2-O4-C5 179°; C2-O4-C5-C6 83°; C6-C7-S8-H19 58°", "delta_e_kcal_per_mol": 0.49}
{"conformer": "3", "shape": "C1-C2-O4-C5 176°; C2-O4-C5-C6 161°; C6-C7-S8-H19 155°", "delta_e_kcal_per_mol": 0.73}
{"conformer": "4", "shape": "C1-C2-O4-C5 176°; C2-O4-C5-C6 79°; C6-C7-S8-H19 157°", "delta_e_kcal_per_mol": 1.52}
{"conformer": "5", "shape": "C1-C2-O4-C5 -180°; C2-O4-C5-C6 79°; C6-C7-S8-H19 -71°", "delta_e_kcal_per_mol": 2.15}